## Acidities (calculated, gas phase, 298.15 K, machine-learned potential, ±3 kJ/mol)

### Clc1cccc(NCCc2ccccc2)c1

ion formed: atom, deprotonation enthalpy (kJ/mol)
- Clc1cccc([N-]CCc2ccccc2)c1: N, 1488

### Clc1cccc(NCc2ccccc2)c1

- Clc1cccc([N-]Cc2ccccc2)c1: N, 1483

### FC(F)(F)CNc1cccc(C(F)(F)F)c1

- FC(F)(F)C[N-]c1cccc(C(F)(F)F)c1: N, 1440

### FC(F)(F)CNc1cccc(Cl)c1

- FC(F)(F)C[N-]c1cccc(Cl)c1: N, 1448